**Reaction energies (computed, gas phase, 298.15 K, from a machine-learned potential, ±3 kJ/mol)**

reaction: ΔH (kJ/mol) | Gibbs energy of reaction (kJ/mol)
CON1CCC(C(N)=O)CC1 + C → CON1CCC(C)CC1 + NC=O: 31 | 25